## Electron affinities of radicals (computed, isolated molecules, 298.15 K, ±3 kJ/mol)

radical	anion	electron affinity (kJ/mol)
CC(C)C1[N]CCC1S(=O)(=O)NC1CCCS1	CC(C)C1[N-]CCC1S(=O)(=O)NC1CCCS1	127.3
CC(C)C1NCC[C]1S(=O)(=O)NC1CCCS1	CC(C)C1NCC[C-]1S(=O)(=O)NC1CCCS1	202.5
CC(C)C1NCCC1S(=O)(=O)[N]C1CCCS1	CC(C)C1NCCC1S(=O)(=O)[N-]C1CCCS1	322.6